Conformers of C=Cc1ccc([N+](=O)[O-])cc1/C=C/N1CCC1, calculated (isolated molecules, atoms numbered as in the SMILES, hydrogens last, machine-learned potential, ±0.1 kcal/mol)

conformer: shape | relative energy (kcal/mol)
- 1: C1-C2-C3-C4 35°; C5-C6-N7-O8 179°; C10-C11-C12-C13 29°; C12-C13-N14-C15 -141° | 0.00
- 2: C1-C2-C3-C4 -36°; C5-C6-N7-O8 -178°; C10-C11-C12-C13 -29°; C12-C13-N14-C15 -24° | 0.27
- 3: C1-C2-C3-C4 36°; C5-C6-N7-O8 -1°; C10-C11-C12-C13 -146°; C12-C13-N14-C15 -21° | 0.75
- 4: C1-C2-C3-C4 -37°; C5-C6-N7-O8 -177°; C10-C11-C12-C13 146°; C12-C13-N14-C15 -144° | 0.96
- 5: C1-C2-C3-C4 -145°; C5-C6-N7-O8 179°; C10-C11-C12-C13 33°; C12-C13-N14-C15 145° | 1.47